**Calculated enthalpies of isomers of C9H12OS (isolated molecules, 298.15 K, from a machine-learned potential, ±0.9 kJ/mol)**

isomer: ΔH relative to the lowest isomer listed (kJ/mol)
- COC[C@@H]1C[C@@H]1c1cccs1: 0.0
- COC[C@@H]1C[C@H]1c1cccs1: 1.2